Isomers, computed (gas phase, 298.15 K)

**C13H18Si (±0.2 kcal/mol)**

{"isomer": "[SiH3][C@H]1C=CCC[C@@H]1Cc1ccccc1", "relative_enthalpy_kcal_per_mol": 0.0}
{"isomer": "[SiH3][C@H]1C=CCC[C@H]1Cc1ccccc1", "relative_enthalpy_kcal_per_mol": 0.5}

**C10H14ClN3O2 (±0.7 kcal/mol)**

{"isomer": "CC(=O)n1nc(Cl)c(C(N)=O)c1C(C)(C)C", "relative_enthalpy_kcal_per_mol": 0.0}
{"isomer": "O=C(Nc1cnno1)[C@H]1CCCCC[C@@H]1Cl", "relative_enthalpy_kcal_per_mol": 33.2}
{"isomer": "CC(C)c1c(Cl)cnc([N+](=O)[O-])c1N(C)C", "relative_enthalpy_kcal_per_mol": 84.5}

**C9H10O4S (±0.6 kcal/mol)**

{"isomer": "CS(=O)(=O)c1cccc(CC(=O)O)c1", "relative_enthalpy_kcal_per_mol": 0.0}
{"isomer": "CC(=O)Oc1ccccc1S(C)(=O)=O", "relative_enthalpy_kcal_per_mol": 9.4}
{"isomer": "CC(=O)COC(=O)OCc1cccs1", "relative_enthalpy_kcal_per_mol": 10.2}
{"isomer": "CC(=O)OCSC(=O)Cc1ccco1", "relative_enthalpy_kcal_per_mol": 16.3}
{"isomer": "C[S@](=O)CC(=O)C(=O)Cc1ccco1", "relative_enthalpy_kcal_per_mol": 49.4}
{"isomer": "CS(=O)(=O)/C=C\\[C@H](C=O)c1ccco1", "relative_enthalpy_kcal_per_mol": 53.5}

**C12H15NO2 (±0.2 kcal/mol)**

{"isomer": "CN(C)/C(O)=C/C(=O)Cc1ccccc1", "relative_enthalpy_kcal_per_mol": 0.0}
{"isomer": "CN(C)/C(O)=C\\C(=O)Cc1ccccc1", "relative_enthalpy_kcal_per_mol": 18.6}

**C9H11NO (±0.2 kcal/mol)**

{"isomer": "C/N=C(\\C)Oc1ccccc1", "relative_enthalpy_kcal_per_mol": 0.0}
{"isomer": "C/N=C(/C)Oc1ccccc1", "relative_enthalpy_kcal_per_mol": 0.0}

**C11H12F3NO (±0.3 kcal/mol)**

{"isomer": "C/N=C(/COC)c1ccc(C(F)(F)F)cc1", "relative_enthalpy_kcal_per_mol": 0.0}
{"isomer": "C/N=C(\\COC)c1ccc(C(F)(F)F)cc1", "relative_enthalpy_kcal_per_mol": 0.1}

**C6H11NO2 (±0.19 kcal/mol)**

{"isomer": "C=CC/C(COC)=N\\O", "relative_enthalpy_kcal_per_mol": 0.0}
{"isomer": "C=CC/C(COC)=N/O", "relative_enthalpy_kcal_per_mol": 0.9}

**C8H15NO2 (±0.2 kcal/mol)**

{"isomer": "CC(=O)O[C@H]1CCC[C@@H](N)C1", "relative_enthalpy_kcal_per_mol": 0.0}
{"isomer": "CC(=O)O[C@H]1CCC[C@H](N)C1", "relative_enthalpy_kcal_per_mol": 0.3}